Computed enthalpies of isomers (isolated molecules, 298.15 K, from a machine-learned potential, ±0.011 eV)

C16H26FN3O:

isomer,relative enthalpy (eV)
CN(C)[C@H]1CCCC[C@@]1(CCO)N(C)c1cccnc1F,0.000
CN(C)[C@H]1CCCC[C@]1(CCO)N(C)c1cccnc1F,0.073

C5H12N2O:

isomer,relative enthalpy (eV)
COC/C=N/CCN,0.000
COC/C=N\CCN,0.107